# Vibrations, computed (gas phase, harmonic)

## FC(F)n1nnc(Cl)n1, C2HClF2N4

Harmonic vibrations (cm^-1): 56, 92, 159, 265, 353, 404, 484, 523, 628, 703, 740, 866, 1013, 1078, 1166, 1174, 1223, 1247, 1342, 1395, 1407, 1442, 1478, 3159
Zero-point energy: 32.0 kcal/mol
Entropy at 298.15 K (vibrations below 60 cm^-1 counted as 60): 367.1 J/(mol K)
Rotational constants (GHz): 3.584, 0.758, 0.703

## F[C@@H](Oc1cc(Cl)[nH]n1)O[C@@H]1CC[C@H]2CCN[C@@H]2O1, C11H15ClFN3O3

Harmonic vibrations (cm^-1): 16, 26, 35, 57, 78, 82, 116, 159, 176, 191, 203, 254, 275, 318, 344, 351, 397, 423, 430, 452, 502, 524, 534, 572, 631, 639, 653, 672, 698, 705, 782, 801, 818, 827, 876, 891, 928, 945, 978, 998, 1001, 1010, 1038, 1042, 1072, 1103, 1115, 1126, 1139, 1151, 1169, 1174, 1185, 1197, 1210, 1223, 1235, 1244, 1273, 1283, 1297, 1321, 1338, 1350, 1354, 1368, 1378, 1394, 1413, 1415, 1420, 1430, 1449, 1470, 1487, 1500, 1504, 1507, 1524, 1530, 1594, 2935, 3000, 3014, 3028, 3052, 3057, 3070, 3090, 3105, 3115, 3124, 3146, 3298, 3506, 3693
Zero-point energy: 171.0 kcal/mol
Entropy at 298.15 K (vibrations below 60 cm^-1 counted as 60): 557.9 J/(mol K)
Rotational constants (GHz): 1.020, 0.114, 0.107

## F[C@@H](Oc1cc(Cl)[nH]n1)O[C@@H]1CC[C@H]2CCN[C@H]2O1, C11H15ClFN3O3

Harmonic vibrations (cm^-1): 25, 36, 65, 72, 89, 103, 127, 169, 188, 213, 254, 270, 294, 345, 381, 390, 416, 433, 449, 462, 468, 515, 579, 623, 646, 655, 671, 688, 704, 734, 784, 786, 809, 867, 876, 904, 915, 935, 966, 992, 1002, 1004, 1020, 1037, 1048, 1082, 1092, 1095, 1119, 1125, 1154, 1163, 1173, 1184, 1201, 1219, 1232, 1249, 1259, 1283, 1293, 1323, 1336, 1346, 1350, 1373, 1380, 1382, 1391, 1399, 1419, 1422, 1433, 1460, 1497, 1498, 1501, 1502, 1516, 1529, 1590, 3006, 3040, 3042, 3054, 3056, 3066, 3075, 3099, 3100, 3104, 3113, 3118, 3303, 3538, 3686
Zero-point energy: 171.5 kcal/mol
Entropy at 298.15 K (vibrations below 60 cm^-1 counted as 60): 541.2 J/(mol K)
Rotational constants (GHz): 0.445, 0.279, 0.213

## F[C@@H](Oc1ccccc1)[C@@H]1O[C@@H]2SCS[C@@H]2CS1, C12H13FO2S3

Harmonic vibrations (cm^-1): 22, 34, 40, 73, 94, 97, 134, 157, 183, 222, 262, 270, 292, 316, 342, 410, 417, 419, 454, 507, 518, 560, 604, 616, 630, 642, 685, 704, 715, 756, 769, 788, 803, 826, 840, 873, 879, 897, 914, 958, 982, 1001, 1014, 1018, 1046, 1058, 1073, 1102, 1108, 1119, 1135, 1161, 1172, 1195, 1200, 1214, 1220, 1257, 1263, 1269, 1288, 1314, 1325, 1343, 1358, 1359, 1385, 1441, 1467, 1468, 1494, 1533, 1642, 1652, 3012, 3016, 3036, 3062, 3078, 3083, 3109, 3149, 3186, 3194, 3207, 3213, 3218
Zero-point energy: 147.2 kcal/mol
Entropy at 298.15 K (vibrations below 60 cm^-1 counted as 60): 544.1 J/(mol K)
Rotational constants (GHz): 0.590, 0.177, 0.150

## F[C@@H](Oc1ccccc1)[C@@H]1O[C@@H]2SCS[C@H]2CS1, C12H13FO2S3

Harmonic vibrations (cm^-1): 23, 33, 37, 68, 88, 109, 144, 158, 189, 201, 257, 272, 298, 319, 344, 368, 401, 419, 452, 457, 508, 518, 549, 603, 615, 645, 703, 709, 740, 757, 769, 781, 806, 840, 855, 872, 886, 913, 923, 982, 1001, 1003, 1018, 1044, 1047, 1060, 1100, 1103, 1114, 1128, 1138, 1163, 1171, 1173, 1196, 1202, 1226, 1255, 1267, 1274, 1290, 1321, 1327, 1351, 1359, 1381, 1393, 1441, 1472, 1477, 1494, 1533, 1642, 1652, 3010, 3031, 3050, 3063, 3075, 3082, 3120, 3144, 3187, 3195, 3207, 3214, 3218
Zero-point energy: 147.3 kcal/mol
Entropy at 298.15 K (vibrations below 60 cm^-1 counted as 60): 546.6 J/(mol K)
Rotational constants (GHz): 0.648, 0.158, 0.132

## F[C@@H](Oc1ccccc1)[C@@H]1O[C@H]2SCS[C@@H]2CS1, C12H13FO2S3

Harmonic vibrations (cm^-1): 16, 24, 38, 53, 83, 98, 122, 153, 212, 218, 252, 266, 313, 346, 351, 401, 404, 411, 420, 465, 488, 499, 566, 592, 626, 706, 709, 728, 742, 758, 774, 798, 807, 848, 855, 881, 884, 908, 935, 957, 986, 1003, 1006, 1019, 1042, 1043, 1050, 1091, 1107, 1115, 1127, 1172, 1173, 1179, 1194, 1206, 1226, 1249, 1266, 1284, 1308, 1317, 1346, 1352, 1371, 1381, 1395, 1423, 1473, 1476, 1489, 1529, 1642, 1646, 3054, 3061, 3071, 3074, 3093, 3110, 3132, 3143, 3183, 3191, 3199, 3210, 3216
Zero-point energy: 147.4 kcal/mol
Entropy at 298.15 K (vibrations below 60 cm^-1 counted as 60): 546.8 J/(mol K)
Rotational constants (GHz): 0.547, 0.189, 0.184